Reaction enthalpies from bond strengths (computed, gas phase, 298.15 K, bond dissociation enthalpies in kJ/mol, ±2 kJ/mol):

CCc1cc(C2CC2)n[nH]1 + C → Cc1cc(C2CC2)n[nH]1 + CC: ΔH 9.8 kJ/mol
  broken: C-C in CCc1cc(C2CC2)n[nH]1 458.1, C-H in C 438.0
  formed: C-C in Cc1cc(C2CC2)n[nH]1 463.5, C-H in CC 422.8

C=Cc1coc(-c2ccccc2)n1 + O → C=Cc1coc(O)n1 + c1ccccc1: ΔH 50.3 kJ/mol
  broken: C-C in C=Cc1coc(-c2ccccc2)n1 535.0, O-H in O 496.4
  formed: C-O in C=Cc1coc(O)n1 510.1, C-H in c1ccccc1 471.0

CN(C)CC(C(=O)NCC(F)(F)F)C(C)(C)C + S → CC(C)(C)C(CS)C(=O)NCC(F)(F)F + CNC: ΔH 10.3 kJ/mol
  broken: C-N in CN(C)CC(C(=O)NCC(F)(F)F)C(C)(C)C 337.9, S-H in S 380.5
  formed: C-S in CC(C)(C)C(CS)C(=O)NCC(F)(F)F 315.5, N-H in CNC 392.6